Calculated positions (Å), molecules relaxed and distorted. Atoms in the order of the SMILES, hydrogens last

N#CC/C(=C\c1ccc(N)cc1)C1CC1

Relaxed:
29
positions
N -0.54 -2.83 2.42
C -0.98 -2.25 1.52
C -1.49 -1.48 0.38
C -0.47 -1.35 -0.73
C 0.23 -0.23 -0.95
C 0.23 1.00 -0.14
C 0.26 2.24 -0.78
C 0.26 3.43 -0.07
C 0.24 3.41 1.33
N 0.30 4.60 2.05
C 0.24 2.18 1.98
C 0.24 0.99 1.26
C -0.33 -2.56 -1.58
C 0.93 -2.88 -2.32
C 0.55 -3.70 -1.12
H -1.80 -0.50 0.74
H -2.37 -2.00 0.00
H 0.86 -0.21 -1.84
H 0.27 2.28 -1.87
H 0.28 4.37 -0.59
H -0.07 4.54 2.99
H -0.05 5.41 1.57
H 0.27 2.14 3.06
H 0.28 0.05 1.79
H -1.25 -2.87 -2.07
H 0.84 -3.33 -3.30
H 1.77 -2.20 -2.21
H 0.19 -4.71 -1.28
H 1.11 -3.54 -0.21

1.90 eV higher:
29
positions
N -0.54 -2.83 2.42
C -0.98 -2.25 1.52
C -1.49 -1.48 0.38
C -0.47 -1.35 -0.73
C 0.23 -0.23 -0.95
C 0.23 1.00 -0.42
C 0.26 2.24 -0.78
C 0.26 3.43 -0.07
C 0.24 3.41 1.33
N 0.30 4.60 2.05
C 0.24 2.18 1.98
C 0.24 0.99 1.26
C -0.33 -2.56 -1.58
C 0.93 -2.88 -2.32
C 0.55 -3.70 -1.12
H -1.80 -0.50 0.74
H -2.37 -2.00 0.00
H 0.86 -0.21 -1.84
H 0.27 2.28 -1.87
H 0.28 4.37 -0.59
H -0.07 4.54 2.99
H -0.05 5.41 1.57
H 0.27 2.14 3.06
H 0.28 0.05 1.79
H -1.25 -2.87 -2.07
H 0.84 -3.33 -3.30
H 1.77 -2.20 -2.21
H 0.19 -4.71 -1.28
H 1.11 -3.54 -0.21

N#CCC(=O)C[C@@H](O)Br

0.44 eV higher:
15
positions
N 3.40 -0.50 -0.58
C 2.53 -0.44 0.17
C 1.45 -0.26 1.16
C 0.09 -0.62 0.50
O -0.70 -1.26 1.06
C -0.20 0.03 -0.82
C -1.55 0.75 -0.79
O -2.65 -0.08 -0.58
Br -1.47 2.20 0.60
H 1.59 -1.01 1.96
H 1.40 0.67 1.53
H -0.24 -0.74 -1.60
H 0.56 0.82 -1.09
H -1.77 1.29 -1.71
H -2.33 -0.73 0.13

Relaxed:
15
positions
N 3.38 -0.51 -0.59
C 2.54 -0.42 0.19
C 1.44 -0.32 1.15
C 0.09 -0.60 0.50
O -0.72 -1.29 1.07
C -0.22 0.06 -0.82
C -1.58 0.72 -0.80
O -2.62 -0.12 -0.56
Br -1.48 2.18 0.59
H 1.58 -1.00 1.98
H 1.40 0.70 1.53
H -0.24 -0.73 -1.59
H 0.55 0.78 -1.10
H -1.78 1.28 -1.71
H -2.35 -0.73 0.14

N#CC[C@@H](F)CCF

Relaxed:
15
positions
N -2.51 0.58 2.02
C -1.68 1.05 1.36
C -0.63 1.60 0.50
C 0.44 0.58 0.15
F 1.14 0.28 1.31
C -0.11 -0.71 -0.43
C 0.99 -1.65 -0.85
F 1.72 -1.06 -1.88
H -1.09 1.97 -0.42
H -0.17 2.45 1.00
H 1.14 1.03 -0.54
H -0.74 -0.47 -1.29
H -0.74 -1.20 0.32
H 0.58 -2.58 -1.23
H 1.67 -1.86 -0.03

1.28 eV higher:
15
positions
N -2.53 0.58 1.99
C -1.69 0.98 1.44
C -0.62 1.62 0.49
C 0.42 0.54 0.17
F 1.12 0.26 1.31
C -0.10 -0.72 -0.37
C 1.02 -1.63 -0.91
F 1.69 -1.08 -1.87
H -1.10 1.96 -0.45
H -0.14 2.40 0.94
H 1.14 0.98 -0.48
H -0.78 -0.43 -1.36
H -0.76 -1.27 0.33
H 0.54 -2.52 -1.20
H 1.67 -1.77 0.02

C=C[C@@H](CC)S/C=C/C(C)(C)C

10.24 eV higher:
32
positions
C -0.16 2.93 0.98
C 0.94 2.60 0.28
C 0.97 1.88 -1.12
C 1.64 2.59 -2.10
C 1.20 4.16 -2.27
S 1.56 0.29 -0.88
C 0.53 -0.60 0.06
C 0.22 -1.86 0.13
C -1.13 -2.44 0.81
C -1.34 -1.80 2.00
C -2.25 -3.14 0.01
C -0.10 -3.73 1.38
H -0.35 3.03 1.83
H -1.28 2.55 0.58
H 1.80 2.91 0.71
H -0.15 1.76 -1.53
H 2.75 2.85 -1.80
H 1.83 2.31 -3.00
H 1.10 4.74 -1.38
H 0.32 4.16 -2.61
H 1.83 4.65 -3.04
H 0.22 -0.02 0.80
H 0.42 -2.39 -0.77
H -1.82 -0.90 1.82
H -1.98 -2.41 2.44
H -0.67 -1.58 2.68
H -1.92 -3.59 -0.87
H -2.71 -3.74 0.57
H -2.53 -2.19 -0.17
H -0.86 -4.41 1.82
H 0.96 -3.45 1.93
H 0.37 -4.29 0.40

Relaxed:
32
positions
C -0.23 2.82 0.97
C 0.88 2.55 0.29
C 0.91 1.90 -1.05
C 1.74 2.68 -2.06
C 1.16 4.05 -2.35
S 1.64 0.23 -0.93
C 0.48 -0.56 0.13
C 0.07 -1.81 -0.07
C -0.83 -2.61 0.84
C -1.31 -1.79 2.04
C -2.04 -3.07 0.03
C -0.06 -3.83 1.34
H -0.19 3.29 1.95
H -1.20 2.59 0.56
H 1.85 2.78 0.72
H -0.11 1.78 -1.42
H 2.76 2.77 -1.68
H 1.80 2.10 -2.99
H 1.11 4.66 -1.44
H 0.15 3.97 -2.75
H 1.76 4.59 -3.08
H 0.15 0.03 0.98
H 0.43 -2.34 -0.95
H -1.86 -0.91 1.72
H -1.97 -2.40 2.66
H -0.47 -1.47 2.66
H -1.73 -3.66 -0.83
H -2.69 -3.69 0.64
H -2.61 -2.22 -0.33
H -0.70 -4.46 1.96
H 0.81 -3.53 1.93
H 0.29 -4.43 0.50

O=C(COC(F)(F)F)C(=O)C[N+](=O)[O-]

Relaxed:
18
positions
O -1.02 -0.16 -0.88
C -0.10 -0.03 -0.11
C 0.75 1.21 0.04
O 0.33 2.23 -0.85
C 1.01 2.29 -2.01
F 2.28 2.66 -1.82
F 0.43 3.17 -2.79
F 1.05 1.11 -2.64
C 0.31 -1.20 0.79
O 1.42 -1.27 1.25
C -0.74 -2.28 0.98
N -1.94 -1.66 1.63
O -2.97 -2.30 1.61
O -1.77 -0.57 2.16
H 1.80 0.96 -0.09
H 0.61 1.59 1.05
H -0.37 -3.04 1.65
H -1.07 -2.70 0.04

1.84 eV higher:
18
positions
O -1.02 -0.16 -0.88
C -0.10 -0.03 -0.11
C 0.75 1.21 0.04
O 0.33 2.23 -0.85
C 1.01 2.29 -2.01
F 2.28 2.66 -1.82
F 0.43 3.17 -2.79
F 1.05 1.11 -2.64
C 0.31 -1.20 0.79
O 1.42 -1.27 1.25
C -0.74 -2.28 0.98
N -1.94 -1.66 1.63
O -2.97 -2.30 1.61
O -1.72 -0.24 2.32
H 1.80 0.96 -0.09
H 0.61 1.59 1.05
H -0.37 -3.04 1.65
H -1.07 -2.70 0.04

CSSCC(C)(C)C

0.93 eV higher:
22
positions
C 0.31 -0.70 -3.77
S 1.24 0.04 -2.47
S 1.18 -1.24 -1.02
C -0.34 -0.73 -0.07
C -0.09 0.21 1.08
C 0.48 1.48 0.67
C 0.82 -0.47 2.20
C -1.46 0.46 1.77
H 0.72 -1.76 -4.03
H -0.79 -0.87 -3.44
H 0.28 -0.12 -4.69
H -0.74 -1.66 0.34
H -1.08 -0.40 -0.80
H -0.16 1.99 -0.17
H 1.47 1.47 0.14
H 0.61 2.25 1.49
H 0.39 -1.35 2.57
H 1.79 -0.67 1.77
H 0.96 0.26 3.01
H -1.48 1.09 2.58
H -2.18 0.94 1.00
H -1.95 -0.45 2.07

Relaxed:
22
positions
C 0.26 -0.75 -3.78
S 1.26 0.07 -2.52
S 1.17 -1.25 -0.98
C -0.32 -0.75 -0.07
C -0.11 0.22 1.10
C 0.49 1.53 0.62
C 0.80 -0.41 2.15
C -1.49 0.49 1.71
H 0.67 -1.73 -4.00
H -0.77 -0.84 -3.45
H 0.30 -0.12 -4.67
H -0.74 -1.69 0.31
H -1.02 -0.34 -0.80
H -0.13 2.00 -0.15
H 1.49 1.38 0.20
H 0.58 2.23 1.46
H 0.37 -1.34 2.53
H 1.78 -0.63 1.74
H 0.93 0.27 3.00
H -1.40 1.16 2.56
H -2.16 0.94 0.98
H -1.95 -0.44 2.06

COC/C=C/[C@@H](O)C=O

1.73 eV higher:
19
positions
C -2.99 -1.37 0.88
O -1.69 -0.75 0.71
C -1.24 -1.16 -0.49
C 0.24 -0.48 -0.68
C 0.71 0.20 0.22
C 2.15 0.81 0.01
O 2.77 0.43 -1.11
C 2.05 2.36 0.17
O 2.49 3.09 -0.67
H -3.38 -1.01 1.89
H -2.94 -2.41 0.77
H -3.68 -0.91 0.11
H -1.11 -2.17 -0.65
H -1.84 -0.71 -1.38
H 0.74 -0.73 -1.65
H 0.29 0.33 1.25
H 2.85 0.45 0.97
H 2.94 1.38 -1.56
H 1.57 2.69 1.11

Relaxed:
19
positions
C -3.00 -1.34 0.87
O -1.71 -0.78 0.72
C -1.16 -1.09 -0.53
C 0.20 -0.50 -0.68
C 0.80 0.21 0.27
C 2.17 0.81 0.09
O 2.77 0.46 -1.12
C 2.05 2.32 0.20
O 2.45 3.05 -0.68
H -3.37 -1.04 1.85
H -2.96 -2.43 0.81
H -3.68 -0.97 0.10
H -1.11 -2.18 -0.66
H -1.81 -0.72 -1.34
H 0.70 -0.67 -1.62
H 0.31 0.38 1.22
H 2.80 0.49 0.94
H 2.98 1.29 -1.56
H 1.57 2.71 1.11

F/C=C/C=C/Br

Relaxed:
10
positions
F 1.78 -0.80 -2.32
C 1.45 -0.29 -1.13
C 0.19 -0.30 -0.70
C -0.17 0.25 0.60
C -1.43 0.25 1.04
Br -1.90 0.96 2.72
H 2.30 0.11 -0.59
H -0.58 -0.73 -1.32
H 0.62 0.68 1.21
H -2.26 -0.15 0.49

0.84 eV higher:
10
positions
F 1.79 -0.88 -2.40
C 1.45 -0.32 -1.07
C 0.15 -0.33 -0.74
C -0.15 0.22 0.59
C -1.47 0.23 1.10
Br -1.93 0.98 2.71
H 2.34 0.10 -0.59
H -0.54 -0.77 -1.32
H 0.58 0.68 1.21
H -2.26 -0.15 0.62